Electron affinities of radicals (calculated, isolated molecules, 298.15 K, machine-learned potential, ±0.6 kcal/mol):

radical	anion	electron affinity (kcal/mol)
CN(C)COC(=O)[C](O)C1CC1	CN(C)COC(=O)[C-](O)C1CC1	27.7
CCC[N]c1cccc(C(C)C)c1	CCC[N-]c1cccc(C(C)C)c1	39.0
[CH2]C(=O)c1cccc(C(=O)NCCl)c1	[CH2-]C(=O)c1cccc(C(=O)NCCl)c1	57.5
CN(C)COC(=O)C([O])C1CC1	CN(C)COC(=O)C([O-])C1CC1	57.7
[CH2]S(=O)(=O)c1c(O)cc2c(c1F)C(O)SCC2O	[CH2-]S(=O)(=O)c1c(O)cc2c(c1F)C(O)SCC2O	68.2
CS(=O)(=O)c1c(O)cc2c(c1F)C(O)SCC2[O]	CS(=O)(=O)c1c(O)cc2c(c1F)C(O)SCC2[O-]	72.1
CS(=O)(=O)c1c(O)cc2c(c1F)C([O])SCC2O	CS(=O)(=O)c1c(O)cc2c(c1F)C([O-])SCC2O	79.4
CS(=O)(=O)c1c([O])cc2c(c1F)C(O)SCC2O	CS(=O)(=O)c1c([O-])cc2c(c1F)C(O)SCC2O	82.9
CC(=O)c1cccc(C(=O)[N]CCl)c1	CC(=O)c1cccc(C(=O)[N-]CCl)c1	85.7